# Conformers, computed (isolated molecules, atoms numbered as in the SMILES, hydrogens last, ±0.1 kcal/mol)

## CC[C@@]1(C(=O)Oc2ccnnc2)SC[C@H](C)[C@@]1(CCO)SC

conformer,shape,ΔE (kcal/mol)
1,C1-C2-C3-C4 -63°; C2-C3-C4-O5 -46°; C3-C4-O6-C7 176°; C4-O6-C7-C8 -70°; C15-C17-C18-C19 65°,0.00
2,C1-C2-C3-C4 -62°; C2-C3-C4-O5 -47°; C3-C4-O6-C7 177°; C4-O6-C7-C8 38°; C15-C17-C18-C19 64°,0.72
3,C1-C2-C3-C4 -61°; C2-C3-C4-O5 -86°; C3-C4-O6-C7 176°; C4-O6-C7-C8 -115°; C15-C17-C18-C19 -70°,0.86
4,C1-C2-C3-C4 -56°; C2-C3-C4-O5 -64°; C3-C4-O6-C7 -177°; C4-O6-C7-C8 126°; C15-C17-C18-C19 171°,1.23
5,C1-C2-C3-C4 -55°; C2-C3-C4-O5 134°; C3-C4-O6-C7 -178°; C4-O6-C7-C8 49°; C15-C17-C18-C19 166°,2.38

## CC[C@@]1(C(=O)Oc2ccnnc2)SC[C@H](C)[C@]1(CCO)SC

conformer,shape,ΔE (kcal/mol)
1,C1-C2-C3-C4 -60°; C2-C3-C4-O5 -47°; C3-C4-O6-C7 178°; C4-O6-C7-C8 -116°; C15-C17-C18-C19 -178°; hydrogen bond O20-H···O5 1.89 Å,0.00
2,C1-C2-C3-C4 -61°; C2-C3-C4-O5 -40°; C3-C4-O6-C7 173°; C4-O6-C7-C8 128°; C15-C17-C18-C19 -178°,1.75
3,C1-C2-C3-C4 -62°; C2-C3-C4-O5 -38°; C3-C4-O6-C7 171°; C4-O6-C7-C8 -42°; C15-C17-C18-C19 -178°,2.03
4,C1-C2-C3-C4 -61°; C2-C3-C4-O5 -45°; C3-C4-O6-C7 170°; C4-O6-C7-C8 -41°; C15-C17-C18-C19 33°,3.04
5,C1-C2-C3-C4 -56°; C2-C3-C4-O5 128°; C3-C4-O6-C7 -180°; C4-O6-C7-C8 126°; C15-C17-C18-C19 -175°,3.09